## Geometry and vibrations (calculated, gas phase, Å, at the energy minimum)

### CN1CC[C@@H](C(=O)O)[C@@H]2CCC[C@](C(F)F)(C(F)(F)F)C[C@@H]21, C14H20F5NO2

42
C14H20F5NO2
C -0.617 2.850 1.448
N -0.267 1.466 1.704
C 1.114 1.325 2.134
C 1.382 -0.091 2.617
C 0.986 -1.130 1.565
C 1.097 -2.514 2.151
O 0.632 -2.864 3.204
O 1.778 -3.360 1.346
C -0.465 -0.871 1.120
C -1.029 -1.932 0.177
C -0.494 -1.952 -1.253
C -1.072 -0.842 -2.133
C -0.390 0.539 -2.034
C -1.418 1.596 -2.450
F -2.460 1.610 -1.576
F -0.883 2.841 -2.428
C 0.738 0.584 -3.073
F 0.257 0.562 -4.327
F 1.549 -0.475 -2.953
F 1.504 1.670 -2.968
C 0.235 0.859 -0.668
C -0.603 0.564 0.598
H -1.651 2.906 1.111
H 0.014 3.340 0.693
H -0.525 3.415 2.374
H 1.280 2.024 2.955
H 1.826 1.601 1.338
H 2.437 -0.200 2.876
H 0.795 -0.281 3.515
H 1.664 -1.086 0.712
H 1.789 -4.213 1.800
H -1.064 -0.906 2.034
H -2.114 -1.804 0.134
H -0.865 -2.913 0.628
H -0.783 -2.902 -1.703
H 0.596 -1.938 -1.263
H -1.053 -1.153 -3.179
H -2.124 -0.719 -1.873
H -1.822 1.417 -3.445
H 0.496 1.916 -0.674
H 1.183 0.325 -0.614
H -1.656 0.736 0.379

Frequencies (harmonic, cm-1): 33, 38, 54, 66, 77, 85, 127, 133, 161, 179, 197, 211, 222, 252, 264, 281, 293, 300, 313, 324, 344, 360, 366, 399, 411, 457, 475, 499, 519, 533, 562, 581, 583, 609, 630, 632, 678, 712, 766, 788, 806, 824, 857, 878, 898, 904, 937, 965, 985, 1008, 1025, 1030, 1048, 1085, 1086, 1098, 1106, 1121, 1137, 1153, 1155, 1161, 1169, 1186, 1190, 1204, 1220, 1224, 1247, 1257, 1275, 1289, 1292, 1307, 1318, 1328, 1334, 1354, 1366, 1375, 1379, 1385, 1396, 1401, 1403, 1411, 1415, 1422, 1433, 1444, 1463, 1490, 1492, 1496, 1497, 1505, 1513, 1518, 1526, 1813, 2927, 2959, 3020, 3045, 3048, 3048, 3054, 3069, 3070, 3072, 3072, 3081, 3088, 3093, 3102, 3106, 3112, 3121, 3122, 3758
Zero-point energy: 216.0 kcal/mol
Entropy at 298.15 K (vibrations below 60 cm^-1 counted as 60): 609.5 J/(mol K)
Rotational constants (GHz): 0.428, 0.214, 0.180

### CN1CC[C@@H](C(=O)O)[C@@H]2CCC[C@](C(F)F)(C(F)(F)F)C[C@H]21, C14H20F5NO2

42
C14H20F5NO2
C -2.781 -0.842 0.814
N -2.045 -0.173 -0.254
C -2.393 -0.848 -1.496
C -1.708 -0.220 -2.686
C -0.199 -0.351 -2.499
C 0.483 0.295 -3.677
O 0.764 1.461 -3.775
O 0.703 -0.586 -4.676
C 0.240 0.291 -1.185
C 1.730 0.003 -0.982
C 2.422 0.613 0.234
C 2.086 -0.065 1.562
C 0.755 0.367 2.211
C 1.044 1.572 3.117
F 1.643 2.555 2.395
F -0.094 2.104 3.622
C 0.285 -0.766 3.126
F 1.208 -1.040 4.064
F -0.850 -0.480 3.768
F 0.071 -1.904 2.456
C -0.335 0.762 1.208
C -0.598 -0.183 0.015
H -2.625 -0.366 1.777
H -3.845 -0.795 0.589
H -2.493 -1.900 0.906
H -2.129 -1.920 -1.450
H -3.475 -0.789 -1.610
H -2.022 -0.718 -3.604
H -1.978 0.835 -2.755
H 0.058 -1.414 -2.502
H 1.081 -0.078 -5.405
H 0.094 1.369 -1.293
H 1.870 -1.083 -0.956
H 2.254 0.362 -1.871
H 2.234 1.684 0.282
H 3.497 0.500 0.084
H 2.889 0.117 2.278
H 2.066 -1.144 1.400
H 1.702 1.322 3.949
H -1.256 0.926 1.757
H -0.064 1.738 0.807
H -0.285 -1.213 0.255

Frequencies (harmonic, cm-1): 27, 35, 57, 62, 81, 87, 118, 126, 158, 179, 189, 220, 230, 235, 260, 265, 302, 308, 333, 338, 352, 361, 400, 416, 423, 434, 463, 488, 502, 534, 558, 571, 584, 589, 621, 635, 671, 712, 770, 783, 802, 835, 845, 891, 898, 928, 943, 981, 992, 1018, 1032, 1059, 1073, 1090, 1100, 1106, 1112, 1123, 1138, 1152, 1155, 1157, 1164, 1179, 1187, 1200, 1210, 1234, 1241, 1256, 1270, 1286, 1292, 1306, 1318, 1326, 1344, 1355, 1357, 1370, 1382, 1387, 1392, 1401, 1404, 1406, 1415, 1418, 1432, 1437, 1466, 1485, 1490, 1492, 1503, 1505, 1508, 1512, 1529, 1812, 2900, 2937, 2954, 3005, 3037, 3042, 3046, 3051, 3053, 3073, 3076, 3082, 3090, 3094, 3102, 3109, 3111, 3146, 3160, 3761
Zero-point energy: 215.9 kcal/mol
Entropy at 298.15 K (vibrations below 60 cm^-1 counted as 60): 610.5 J/(mol K)
Rotational constants (GHz): 0.474, 0.185, 0.161

### CC(C)C/C=N/CC=O, C7H13NO

22
C7H13NO
C -0.271 -1.788 -2.532
C -0.493 -1.151 -1.167
C -1.423 0.050 -1.276
C 0.853 -0.754 -0.550
C 0.713 -0.244 0.845
N 1.095 0.917 1.186
C 0.885 1.297 2.568
C 0.156 2.619 2.629
O -0.597 2.921 3.522
H -1.217 -2.094 -2.979
H 0.205 -1.077 -3.209
H 0.371 -2.666 -2.461
H -0.960 -1.894 -0.512
H -0.978 0.816 -1.913
H -1.620 0.501 -0.304
H -2.378 -0.239 -1.714
H 1.506 -1.632 -0.535
H 1.334 0.013 -1.158
H 0.246 -0.922 1.571
H 1.863 1.462 3.031
H 0.340 0.558 3.163
H 0.368 3.307 1.794

Frequencies (harmonic, cm-1): 30, 46, 66, 114, 141, 204, 233, 256, 307, 324, 407, 414, 426, 506, 604, 754, 818, 884, 932, 946, 974, 991, 1024, 1072, 1093, 1108, 1152, 1196, 1202, 1233, 1258, 1300, 1324, 1371, 1381, 1398, 1409, 1415, 1426, 1465, 1476, 1493, 1500, 1512, 1515, 1728, 1784, 2957, 2992, 3007, 3013, 3026, 3029, 3032, 3062, 3093, 3102, 3107, 3113, 3116
Zero-point energy: 119.9 kcal/mol
Entropy at 298.15 K (vibrations below 60 cm^-1 counted as 60): 432.5 J/(mol K)
Rotational constants (GHz): 3.919, 0.608, 0.552

### CC(C)C/C=N\CC=O, C7H13NO

22
C7H13NO
C 1.014 -1.926 1.847
C 0.041 -0.846 1.395
C 0.649 0.539 1.574
C -0.368 -1.079 -0.065
C -1.493 -0.177 -0.481
N -1.493 0.778 -1.320
C -0.265 1.111 -2.020
C -0.418 2.450 -2.701
O 0.519 3.139 -3.022
H 1.304 -1.780 2.887
H 1.921 -1.898 1.241
H 0.577 -2.920 1.752
H -0.861 -0.912 2.011
H 1.569 0.626 0.992
H -0.032 1.325 1.248
H 0.900 0.722 2.619
H -0.715 -2.111 -0.175
H 0.502 -0.959 -0.711
H -2.443 -0.362 0.019
H -0.068 0.377 -2.809
H 0.618 1.150 -1.379
H -1.459 2.753 -2.900

Frequencies (harmonic, cm-1): 14, 58, 64, 73, 175, 198, 237, 272, 297, 363, 379, 425, 496, 540, 619, 701, 815, 890, 927, 937, 964, 985, 1002, 1043, 1074, 1091, 1150, 1185, 1202, 1244, 1257, 1298, 1327, 1370, 1380, 1401, 1409, 1419, 1426, 1439, 1487, 1496, 1503, 1513, 1517, 1718, 1786, 2959, 3012, 3018, 3027, 3030, 3034, 3078, 3084, 3098, 3100, 3106, 3114, 3116
Zero-point energy: 120.0 kcal/mol
Entropy at 298.15 K (vibrations below 60 cm^-1 counted as 60): 433.1 J/(mol K)
Rotational constants (GHz): 3.228, 0.693, 0.629